Electron affinities of radicals (computed, isolated molecules, 298.15 K, from a machine-learned potential, ±0.02 eV)

radical: anion | electron affinity (eV)
- O=C(O)[CH]OCC(F)(F)F: O=C(O)[CH-]OCC(F)(F)F | 1.955